Conformers, calculated (gas phase, atoms numbered as in the SMILES, hydrogens last, from a machine-learned potential, ±0.4 kJ/mol)

**c1ccc2c(CC[C@@H](Oc3ncc[nH]3)n3ncnn3)nnnc2c1**

conformer	shape	energy above the lowest (kJ/mol)
1	C4-C5-C6-C7 151°; C5-C6-C7-C8 -77°; C6-C7-C8-O9 70°; C7-C8-O9-C10 -97°; C8-O9-C10-N11 -12°	0.0
2	C4-C5-C6-C7 65°; C5-C6-C7-C8 74°; C6-C7-C8-O9 -42°; C7-C8-O9-C10 -73°; C8-O9-C10-N11 -9°	1.9
3	C4-C5-C6-C7 -168°; C5-C6-C7-C8 63°; C6-C7-C8-O9 56°; C7-C8-O9-C10 -126°; C8-O9-C10-N11 111°	2.8
4	C4-C5-C6-C7 159°; C5-C6-C7-C8 -63°; C6-C7-C8-O9 -170°; C7-C8-O9-C10 -168°; C8-O9-C10-N11 4°	6.9
5	C4-C5-C6-C7 100°; C5-C6-C7-C8 -64°; C6-C7-C8-O9 174°; C7-C8-O9-C10 -89°; C8-O9-C10-N11 -3°	8.6

**O=C(O)[C@@H](F)Cc1ccccc1**

conformer	shape	energy above the lowest (kJ/mol)
1	O1-C2-O3-H13 179°; O1-C2-C4-F5 176°; C2-C4-C6-C7 -58°; C4-C6-C7-C8 92°	0.0
2	O1-C2-O3-H13 -179°; O1-C2-C4-F5 179°; C2-C4-C6-C7 174°; C4-C6-C7-C8 -89°	3.8
3	O1-C2-O3-H13 -1°; O1-C2-C4-F5 -4°; C2-C4-C6-C7 -53°; C4-C6-C7-C8 -75°	4.2
4	O1-C2-O3-H13 -1°; O1-C2-C4-F5 167°; C2-C4-C6-C7 174°; C4-C6-C7-C8 86°	4.5
5	O1-C2-O3-H13 -1°; O1-C2-C4-F5 -15°; C2-C4-C6-C7 176°; C4-C6-C7-C8 86°	4.7

**FC(F)c1ccnc(OCc2cncnc2)n1**

conformer	shape	energy above the lowest (kJ/mol)
1	F1-C2-C4-C5 86°; N7-C8-O9-C10 6°; C8-O9-C10-C11 75°; O9-C10-C11-C12 64°	0.0
2	F1-C2-C4-C5 -9°; N7-C8-O9-C10 176°; C8-O9-C10-C11 -73°; O9-C10-C11-C12 121°	0.1
3	F1-C2-C4-C5 -51°; N7-C8-O9-C10 4°; C8-O9-C10-C11 76°; O9-C10-C11-C12 68°	0.1
4	F1-C2-C4-C5 62°; N7-C8-O9-C10 -176°; C8-O9-C10-C11 73°; O9-C10-C11-C12 58°	2.7
5	F1-C2-C4-C5 51°; N7-C8-O9-C10 1°; C8-O9-C10-C11 179°; O9-C10-C11-C12 104°	3.5

**CCc1[nH]cnc1CC1CCCCC1**

conformer	shape	energy above the lowest (kJ/mol)
1	C1-C2-C3-N4 -65°; N6-C7-C8-C9 -72°; C7-C8-C9-C10 -64°; C8 on C9 equatorial	0.0
2	C1-C2-C3-N4 72°; N6-C7-C8-C9 65°; C7-C8-C9-C10 -173°; C8 on C9 equatorial	0.0
3	C1-C2-C3-N4 74°; N6-C7-C8-C9 60°; C7-C8-C9-C10 -175°; C8 on C9 equatorial	0.2
4	C1-C2-C3-N4 58°; N6-C7-C8-C9 96°; C7-C8-C9-C10 -60°; C8 on C9 equatorial	3.1
5	C1-C2-C3-N4 59°; N6-C7-C8-C9 84°; C7-C8-C9-C10 63°; C8 on C9 equatorial	3.4

**CN(CCN)C(=O)CB(O)O**

conformer	shape	energy above the lowest (kJ/mol)
1	C1-N2-C3-C4 65°; N2-C3-C4-N5 48°; C3-C4-N5-H19 174°; C1-N2-C6-O7 -168°; N2-C6-C8-B9 179°; hydrogen bond O10-H···O7 1.77 Å	0.0
2	C1-N2-C3-C4 -71°; N2-C3-C4-N5 -59°; C3-C4-N5-H19 66°; C1-N2-C6-O7 176°; N2-C6-C8-B9 174°; hydrogen bond O11-H···O7 1.78 Å	3.0
3	C1-N2-C3-C4 -73°; N2-C3-C4-N5 -60°; C3-C4-N5-H19 62°; C1-N2-C6-O7 178°; N2-C6-C8-B9 168°; hydrogen bond O11-H···O7 1.79 Å	18.0

**CN(C)c1ccc(C(F)F)cc1**

conformer	shape	energy above the lowest (kJ/mol)
1	C1-N2-C4-C5 -163°; C6-C7-C8-F9 150°	0.0
2	C1-N2-C4-C5 -16°; C6-C7-C8-F9 160°	0.1